# Geometry, calculated (gas phase, Å, at the energy minimum)

31
C13H17N
C -0.9720 1.3571 -1.4191
H -0.9009 -3.5847 0.3789
C 0.0162 0.9744 2.1463
H -2.1337 3.1155 -1.7313
C -0.8972 1.4851 -0.0894
C 1.1490 -2.9773 0.9505
H -2.3439 1.8684 -2.9647
H 0.7793 3.2800 -1.7052
N 0.3088 3.8694 -2.3806
H 1.0265 4.3012 -2.9465
C -0.2503 0.5514 0.8417
C 0.7449 -1.6056 1.3751
H 1.4309 -4.9847 1.8685
H 1.4969 -1.8180 3.3730
C 0.1220 -3.9299 0.4070
H 0.4088 -4.5822 -0.4034
H -1.3336 2.3698 0.3643
H -0.5123 0.4997 -1.9026
H -1.0952 3.7228 -3.9024
H 2.1306 -3.0398 0.4976
H -0.0575 2.3024 -3.8043
H -0.2703 1.9739 2.4469
C -1.6112 2.3631 -2.3231
C 0.1137 -0.7496 0.4785
H 0.8479 0.4729 4.0573
C -0.5811 3.0596 -3.2068
C 0.6460 0.1297 3.0523
C 1.0121 -1.1542 2.6695
H -0.1135 -1.1167 -0.5142
C 0.7313 -4.1701 1.7621
H 0.1081 -3.9836 2.6238

Structure: NCC/C=C/c1cccc(C2CC2)c1

22
C6H10O5S
H 2.8796 -2.7833 -1.0882
H -0.8948 -1.3097 -1.4317
H 0.7717 3.2524 0.2494
H 1.4419 -3.7313 -0.4452
H -0.7369 -2.6798 -0.3216
C 1.9172 -2.7705 -0.5946
O -1.8150 -1.1825 1.3561
C -0.2971 3.2347 0.0570
S -0.7466 1.6353 -0.5294
C -0.4111 -1.6601 -0.5162
O 0.1268 1.2694 -1.6113
O -2.1665 1.5914 -0.7134
C -0.3364 0.5711 0.8891
O 1.8251 -1.8773 0.5187
C -0.9274 -0.8188 0.6212
O -0.8763 1.1153 2.0398
H 1.4577 -0.7171 -1.2176
H -0.5530 3.9192 -0.7486
C 1.0838 -1.5742 -0.6730
H -1.6262 0.5404 2.2655
H 0.7536 0.5257 0.9414
H -0.8702 3.4497 0.9525

Structure: CS(=O)(=O)[C@@H](O)C(=O)C[C@@H]1CO1

46
C14H23N5O4
H 0.2499 -3.0762 -5.1153
H 2.4517 0.3992 -1.3630
H 0.3610 -0.7347 -4.2724
H -0.0837 -2.7895 -2.0815
H 1.4685 -3.5600 -3.9359
C 1.9183 -1.0492 -2.8481
H 1.8940 -2.4452 -5.2344
N -0.3084 1.3435 5.0825
C -2.4181 -0.3241 2.8118
H 2.3230 -1.8797 -2.2590
C -0.4048 -1.9325 -2.6841
H -0.8942 -0.9212 1.0161
O 0.4263 3.1441 5.9806
O 1.0895 3.3043 2.0089
C -0.6252 1.9793 -0.5277
N -0.4435 2.0674 6.0978
H -1.5954 -1.0577 -1.1103
H -2.5477 -2.3637 2.9634
H -0.0131 2.3680 -1.3406
C 0.7201 -1.5566 -3.6419
H 2.7104 -0.7337 -3.5303
H 1.9016 0.3309 1.1598
C -1.5945 0.6576 1.9919
C 1.1341 2.1192 2.0016
N -0.8309 0.0870 1.0399
N -2.4549 -1.6679 2.2387
C 1.5577 0.1004 -1.9097
H -3.3980 0.1356 2.9490
C 0.0615 0.7690 0.1034
C 1.3572 1.2143 0.8266
H -0.7758 2.7660 0.2045
H -1.1318 0.0597 -2.3790
C 0.4363 -0.3043 -0.9512
H -3.2477 -1.7761 1.6220
C -0.7727 -0.7717 -1.7669
C 0.6510 1.9399 4.2964
O 1.0374 1.3412 3.1670
H -1.9425 -0.3579 3.7916
H -1.2824 -2.2549 -3.2483
O -1.6299 1.8547 2.2398
C 1.1042 -2.7245 -4.5368
H -1.5975 1.6972 -0.9251
N 1.1238 3.0288 4.8192
H 1.9715 1.7787 0.1294
H 1.2396 0.9626 -2.5025
H 0.8044 -1.1677 -0.3779

Structure: C[C@@](CC(=O)Oc1nnon1)(NC(=O)CN)[C@H]1CC[C@H](C)CC1